## Computed conformers (gas phase, atoms numbered as in the SMILES, hydrogens last, from a machine-learned potential, ±0.4 kJ/mol)

### CO/C=C/C=C\C=C\CN

| conformer | shape | relative energy (kJ/mol) |
| --- | --- | --- |
| 1 | C1-O2-C3-C4 0°; C3-C4-C5-C6 -180°; C5-C6-C7-C8 179°; C7-C8-C9-N10 -124°; C8-C9-N10-H22 -176° | 0.00 |
| 2 | C1-O2-C3-C4 0°; C3-C4-C5-C6 -180°; C5-C6-C7-C8 180°; C7-C8-C9-N10 -122°; C8-C9-N10-H22 -175° | 6.65 |
| 3 | C1-O2-C3-C4 -171°; C3-C4-C5-C6 -179°; C5-C6-C7-C8 179°; C7-C8-C9-N10 -124°; C8-C9-N10-H22 66° | 8.08 |
| 4 | C1-O2-C3-C4 172°; C3-C4-C5-C6 180°; C5-C6-C7-C8 -179°; C7-C8-C9-N10 -115°; C8-C9-N10-H22 52° | 8.17 |
| 5 | C1-O2-C3-C4 -170°; C3-C4-C5-C6 -179°; C5-C6-C7-C8 178°; C7-C8-C9-N10 -1°; C8-C9-N10-H22 -58° | 8.35 |

### CO/C=C/C=C\C=C\Cl

| conformer | shape | relative energy (kJ/mol) |
| --- | --- | --- |
| 1 | C1-O2-C3-C4 0°; C3-C4-C5-C6 180°; C5-C6-C7-C8 180° | 0.00 |
| 2 | C1-O2-C3-C4 173°; C3-C4-C5-C6 180°; C5-C6-C7-C8 180° | 8.35 |
| 3 | C1-O2-C3-C4 0°; C3-C4-C5-C6 177°; C5-C6-C7-C8 -42° | 12.33 |
| 4 | C1-O2-C3-C4 -2°; C3-C4-C5-C6 -43°; C5-C6-C7-C8 173° | 13.74 |
| 5 | C1-O2-C3-C4 -172°; C3-C4-C5-C6 176°; C5-C6-C7-C8 -40° | 21.40 |

### CO/C=C/C=C/C=C/OC(F)(F)F

| conformer | shape | relative energy (kJ/mol) |
| --- | --- | --- |
| 1 | C1-O2-C3-C4 0°; C3-C4-C5-C6 180°; C5-C6-C7-C8 180°; C7-C8-O9-C10 -180°; C8-O9-C10-F11 -180° | 0.00 |
| 2 | C1-O2-C3-C4 0°; C3-C4-C5-C6 -180°; C5-C6-C7-C8 -180°; C7-C8-O9-C10 0°; C8-O9-C10-F11 180° | 5.41 |
| 3 | C1-O2-C3-C4 172°; C3-C4-C5-C6 179°; C5-C6-C7-C8 179°; C7-C8-O9-C10 180°; C8-O9-C10-F11 -179° | 7.82 |
| 4 | C1-O2-C3-C4 0°; C3-C4-C5-C6 179°; C5-C6-C7-C8 -34°; C7-C8-O9-C10 160°; C8-O9-C10-F11 -59° | 11.90 |
| 5 | C1-O2-C3-C4 -172°; C3-C4-C5-C6 -179°; C5-C6-C7-C8 -179°; C7-C8-O9-C10 0°; C8-O9-C10-F11 -179° | 13.18 |

### CO/C=C/C=C/C=C\OC(F)(F)F

| conformer | shape | relative energy (kJ/mol) |
| --- | --- | --- |
| 1 | C1-O2-C3-C4 0°; C3-C4-C5-C6 180°; C5-C6-C7-C8 180°; C7-C8-O9-C10 180°; C8-O9-C10-F11 -180° | 0.00 |
| 2 | C1-O2-C3-C4 173°; C3-C4-C5-C6 179°; C5-C6-C7-C8 179°; C7-C8-O9-C10 -178°; C8-O9-C10-F11 -180° | 8.30 |
| 3 | C1-O2-C3-C4 0°; C3-C4-C5-C6 180°; C5-C6-C7-C8 -1°; C7-C8-O9-C10 179°; C8-O9-C10-F11 -60° | 10.44 |
| 4 | C1-O2-C3-C4 -3°; C3-C4-C5-C6 -32°; C5-C6-C7-C8 -179°; C7-C8-O9-C10 -176°; C8-O9-C10-F11 -60° | 13.58 |
| 5 | C1-O2-C3-C4 0°; C3-C4-C5-C6 -180°; C5-C6-C7-C8 180°; C7-C8-O9-C10 0°; C8-O9-C10-F11 -61° | 21.58 |